Tautomers (calculated, isolated molecules, 298.15 K, ±0.5 kcal/mol)

tautomer A: tautomer B | ΔH (A to B) (kcal/mol) | ΔG (A to B) (kcal/mol)
- C=C(O)Nc1oc(C)cc1CN: CC(=O)Nc1oc(C)cc1CN | -23.5 | -24.0
- CC(=O)N=C1OC(C)=CC1CN: CC(=O)Nc1oc(C)cc1CN | -9.6 | -9.8
- C=C(O)N=C1OC(C)=CC1CN: CC(=O)Nc1oc(C)cc1CN | -26.6 | -27.7
- CC(O)=Nc1oc(C)cc1CN: CC(=O)Nc1oc(C)cc1CN | -5.1 | -6.6